# Enthalpies of homolysis, calculated (gas phase, 298.15 K, some bonds left out, ±2 kJ/mol)

## CC=C=CS

bond: radicals formed, enthalpy of homolysis (kJ/mol)
C-C: methyl radical ([CH3]) + [CH]=C=CS, 318
C-S: [CH]=C=CC + sulfanyl radical ([SH]), 266
C-H: [CH2]C=C=CS + hydrogen atom ([H]), 370
C-H: C[C]=C=CS + hydrogen atom ([H]), 349
C-H: CC=C=[C]S + hydrogen atom ([H]), 368
S-H: CC=C=C[S] + hydrogen atom ([H]), 334

## COP(OC)OCS(C)=O

C-O: methyl radical ([CH3]) + COP([O])OCS(C)=O, 251
O-P: methoxy radical (C[O]) + CO[P]OCS(C)=O, 404
C-O: COP([O])OC + [CH2]S(C)=O, 244
C-S: [CH2]OP(OC)OC + C[S]=O, 219
C-S: COP(OC)OC[S]=O + methyl radical ([CH3]), 236
C-H: [CH2]OP(OC)OCS(C)=O + hydrogen atom ([H]), 417
C-H: COP(OC)O[CH]S(C)=O + hydrogen atom ([H]), 412
C-H: [CH2]S(=O)COP(OC)OC + hydrogen atom ([H]), 429

## bromocyclohexane (BrC1CCCCC1)

C-Br: bromine atom ([Br]) + [CH]1CCCCC1, 303
C-H: Br[C]1CCCCC1 + hydrogen atom ([H]), 408
C-H: BrC1[CH]CCCC1 + hydrogen atom ([H]), 403
C-H: BrC1C[CH]CCC1 + hydrogen atom ([H]), 415
C-H: BrC1CC[CH]CC1 + hydrogen atom ([H]), 416

## NCOc1ncncn1

C-N: amino radical ([NH2]) + [CH2]Oc1ncncn1, 387
C-O: [CH2]N + [O]c1ncncn1, 379
C-O: NC[O] + [c]1ncncn1, 460
N-H: [NH]COc1ncncn1 + hydrogen atom ([H]), 438
C-H: N[CH]Oc1ncncn1 + hydrogen atom ([H]), 412
C-H: NCOc1n[c]ncn1 + hydrogen atom ([H]), 451

## O=[N+]([O-])c1ccc(-n2ccnn2)cc1

C-N: O=[N+]([O-])c1cc[c]cc1 + C1=CN=N[N]1, 454
C-H: O=[N+]([O-])c1[c]cc(-n2ccnn2)cc1 + hydrogen atom ([H]), 485
C-H: O=[N+]([O-])c1c[c]c(-n2ccnn2)cc1 + hydrogen atom ([H]), 475
C-H: O=[N+]([O-])c1ccc(-n2[c]cnn2)cc1 + hydrogen atom ([H]), 504
C-H: O=[N+]([O-])c1ccc(-n2c[c]nn2)cc1 + hydrogen atom ([H]), 503
C-N: O=[N+][O-] + [c]1ccc(-n2ccnn2)cc1, 307